## Conformers of CCC(=O)/C=C/C1CC1 (calculated, gas phase, atoms numbered as in the SMILES, hydrogens last, machine-learned potential, ±0.4 kJ/mol)

conformer: shape | ΔE (kJ/mol)
- 1: C1-C2-C3-O4 -1°; C2-C3-C5-C6 1°; C5-C6-C7-C8 -4° | 0.0
- 2: C1-C2-C3-O4 0°; C2-C3-C5-C6 180°; C5-C6-C7-C8 35° | 0.1
- 3: C1-C2-C3-O4 1°; C2-C3-C5-C6 178°; C5-C6-C7-C8 -7° | 0.4
- 4: C1-C2-C3-O4 96°; C2-C3-C5-C6 -3°; C5-C6-C7-C8 -79° | 4.0